Computed heats of reaction (gas phase, 298.15 K, ±0.019 to 0.04 eV)

reaction,type,ΔH (eV),ΔG (eV)
N#CCNS(=O)(=O)CF + C (methane) → C#N (hydrogen cyanide) + CCNS(=O)(=O)CF,exchange of groups with methane,0.169,0.137
N#CCNS(=O)(=O)CF + ClCl (chlorine) → N#CC(Cl)NS(=O)(=O)CF + Cl (hydrogen chloride),chlorination of a saturated carbon,-0.999,-0.978
N#CCNS(=O)(=O)CF + ClCl (chlorine) → N#CCNS(=O)(=O)C(F)Cl + Cl (hydrogen chloride),chlorination of a saturated carbon,-1.120,-1.090
N#CCNS(=O)(=O)CF + C (methane) → CC#N (acetonitrile) + CNS(=O)(=O)CF,exchange of groups with methane,-0.095,-0.163
NC(CO)CS → NC(C=O)CS + [H][H] (hydrogen),loss of hydrogen from the alcohol,0.826,0.453
NC(CO)CS + ClCl (chlorine) → NC(CS)C(O)Cl + Cl (hydrogen chloride),chlorination of a saturated carbon,-1.551,-1.509
NC(CO)CS + C (methane) → CC(N)CO + CS (methanethiol),exchange of groups with methane,0.162,0.074
NC(CO)CS + ClCl (chlorine) → NC(Cl)(CO)CS + Cl (hydrogen chloride),chlorination of a saturated carbon,-1.618,-1.562
Fc1cnsc1S + ClCl (chlorine) → Fc1c(Cl)nsc1S + Cl (hydrogen chloride),chlorination of the aromatic ring,-1.196,-1.177
Fc1cnsc1S + O[N+](=O)[O-] (nitric acid) → O=[N+]([O-])c1nsc(S)c1F + O (water),nitration of the aromatic ring with nitric acid,-0.916,-0.859
O=[N+]([O-])C1C=CC=C1 + Cl (hydrogen chloride) → O=[N+]([O-])C1C=CCC1Cl,addition of hydrogen chloride to the C=C bond,-0.657,-0.184
O=[N+]([O-])C1C=CC=C1 + Cl (hydrogen chloride) → O=[N+]([O-])C1C=CC(Cl)C1,addition of hydrogen chloride to the C=C bond,-0.708,-0.240
O=[N+]([O-])C1C=CC=C1 + C=C (ethylene) → O=[N+]([O-])C1C2C=CC1CC2,Diels-Alder reaction with ethylene,-1.380,-0.767
O=[N+]([O-])C1C=CC=C1 + [H][H] (hydrogen) → O=[N+]([O-])C1C=CCC1,hydrogenation of the C=C bond,-1.355,-0.970
Cc1cccc(C(=O)OCC(F)(F)F)c1 + ClCl (chlorine) → Cc1cc(C(=O)OCC(F)(F)F)ccc1Cl + Cl (hydrogen chloride),chlorination of the aromatic ring,-1.301,-1.250
Cc1cccc(C(=O)OCC(F)(F)F)c1 + C (methane) → CCOC(=O)c1cccc(C)c1 + FC(F)F (fluoroform),exchange of groups with methane,0.187,0.102
Cc1cccc(C(=O)OCC(F)(F)F)c1 + O[N+](=O)[O-] (nitric acid) → Cc1cc(C(=O)OCC(F)(F)F)ccc1[N+](=O)[O-] + O (water),nitration of the aromatic ring with nitric acid,-1.170,-1.072
Cc1cccc(C(=O)OCC(F)(F)F)c1 + ClCl (chlorine) → Cc1cccc(C(=O)OC(Cl)C(F)(F)F)c1 + Cl (hydrogen chloride),chlorination of a saturated carbon,-1.119,-1.079
CBc1ccc([N+](=O)[O-])cc1 + O[N+](=O)[O-] (nitric acid) → CBc1ccc([N+](=O)[O-])c([N+](=O)[O-])c1 + O (water),nitration of the aromatic ring with nitric acid,-0.841,-0.776
CBc1ccc([N+](=O)[O-])cc1 + ClCl (chlorine) → O=[N+]([O-])c1ccc(BCCl)cc1 + Cl (hydrogen chloride),chlorination of a saturated carbon,-1.082,-1.034